A distorted molecule, calculated positions (Å), relaxed positions (Å), forces (eV/Å, ±0.009) and work on the way back, half of force times distance (eV). Atoms in the order of the SMILES, hydrogens last

**COCC1=CCC[C@H]1OC(C)=O**

atom x y z x0 y0 z0 Fx Fy Fz work
C1 -0.211 -0.352 -2.559 -0.176 -0.348 -2.516 -0.106 -0.044 1.585 0.032
O2 -0.671 -1.244 -1.479 -0.614 -1.249 -1.522 1.218 0.704 -1.191 0.059
C3 0.432 -1.676 -0.637 0.440 -1.671 -0.670 0.250 0.877 -1.434 0.027
C4 1.034 -0.585 0.167 1.019 -0.560 0.149 -1.051 1.492 0.204 0.025
C5 2.268 -0.075 0.135 2.290 -0.148 0.144 2.052 -1.872 -0.941 0.087
C6 2.546 1.001 1.159 2.542 0.950 1.141 -3.209 -1.010 -1.450 0.045
C7 1.080 1.433 1.513 1.119 1.413 1.494 1.092 -0.074 -1.676 0.038
C8 0.180 0.246 1.151 0.231 0.211 1.181 2.222 -0.376 1.541 0.086
O9 -1.016 0.785 0.705 -1.032 0.682 0.680 -2.028 -2.464 -0.060 0.144
C10 -2.055 -0.204 0.803 -2.059 -0.190 0.771 -1.637 5.304 -1.815 0.069
C11 -3.296 0.422 0.156 -3.273 0.347 0.080 2.530 -11.134 -3.785 0.590
O12 -2.038 -1.259 1.284 -1.986 -1.253 1.331 1.159 -2.487 1.266 0.052
H13 -1.076 -0.152 -3.212 -1.021 -0.169 -3.175 0.548 -0.311 0.252 0.022
H14 0.122 0.590 -2.079 0.153 0.600 -2.084 -0.214 -0.302 -0.423 -0.004
H15 0.670 -0.773 -3.078 0.648 -0.774 -3.096 -0.609 -0.045 0.001 0.007
H16 1.235 -2.151 -1.227 1.236 -2.132 -1.267 -0.410 -0.033 -0.013 0.000
H17 -0.064 -2.363 -0.026 -0.002 -2.426 -0.022 -0.366 -1.278 1.106 0.031
H18 3.142 -0.598 -0.451 3.067 -0.583 -0.470 -1.775 1.172 1.006 0.066
H19 2.998 0.539 1.960 3.062 0.556 2.018 1.247 -0.787 1.969 0.090
H20 3.154 1.730 0.743 3.159 1.754 0.740 1.071 1.663 -0.443 0.023
H21 0.814 2.252 0.827 0.821 2.221 0.828 -0.040 -0.150 0.429 0.002
H22 0.965 1.723 2.521 1.014 1.757 2.520 -0.155 0.492 0.999 0.004
H23 0.004 -0.355 2.080 0.030 -0.413 2.053 -0.032 0.240 -0.782 0.003
H24 -3.035 0.249 -0.977 -3.103 0.281 -0.994 -0.534 0.453 1.814 0.010
H25 -3.471 1.311 0.261 -3.430 1.391 0.337 -1.558 9.527 1.586 0.409
H26 -4.158 -0.243 0.311 -4.137 -0.251 0.348 0.333 0.446 0.256 0.006

Sum of the work: 1.926 eV. Energy above the relaxed shape: 1.845 eV